## Calculated conformers (gas phase, atoms numbered as in the SMILES, hydrogens last, from a machine-learned potential, ±0.004 eV)

### C1CC[C@H]2CC[C@@H]3SCO[C@H]3CN[C@]2(O[C@H]2CNCS2)CC1

conformer	shape	ΔE (eV)
1	N13-C14-O15-C16 -55°; C14-O15-C16-C17 119°	0.000
2	N13-C14-O15-C16 -51°; C14-O15-C16-C17 157°	0.212
3	N13-C14-O15-C16 -59°; C14-O15-C16-C17 144°	0.256
4	N13-C14-O15-C16 -53°; C14-O15-C16-C17 154°	0.272
5	N13-C14-O15-C16 -67°; C14-O15-C16-C17 115°	0.296

### C=CCc1cccc(Cc2ccncc2)c1

conformer	shape	ΔE (eV)
1	C1-C2-C3-C4 1°; C2-C3-C4-C5 -90°; C7-C8-C9-C10 65°; C8-C9-C10-C11 -122°	0.000
2	C1-C2-C3-C4 -1°; C2-C3-C4-C5 -90°; C7-C8-C9-C10 112°; C8-C9-C10-C11 -58°	0.001
3	C1-C2-C3-C4 0°; C2-C3-C4-C5 -90°; C7-C8-C9-C10 -118°; C8-C9-C10-C11 -120°	0.004
4	C1-C2-C3-C4 121°; C2-C3-C4-C5 114°; C7-C8-C9-C10 -114°; C8-C9-C10-C11 37°	0.008
5	C1-C2-C3-C4 -120°; C2-C3-C4-C5 59°; C7-C8-C9-C10 111°; C8-C9-C10-C11 139°	0.008